A distorted molecule: calculated positions (Å), displacements from the relaxed shape (Å), forces (kcal/mol/Å, ±0.2) and work on the way back, half of force times distance (kcal/mol); atoms in the order of the SMILES, hydrogens last

CC(C)[C@@H](O)C(=O)CCC#N

atom x y z dx dy dz Fx Fy Fz work
C1 1.694 0.900 2.270 -0.107 -0.047 0.103 57.6 120.6 -166.3 14.5
C2 0.615 0.668 1.199 -0.050 0.020 0.002 -7.9 -26.2 73.0 0.0
C3 -0.741 0.514 1.881 -0.068 -0.071 -0.041 48.7 89.9 -19.5 4.4
C4 0.900 -0.616 0.554 -0.057 0.048 0.102 100.3 -33.4 -24.2 4.9
O5 1.113 -1.766 1.433 0.001 -0.041 0.080 32.9 92.9 1.4 1.8
C6 0.023 -0.973 -0.489 0.149 0.028 0.067 -163.0 -115.5 -74.4 16.3
O7 -0.655 -2.141 -0.450 0.048 -0.074 0.039 81.3 120.9 -6.1 2.6
C8 -0.416 0.045 -1.673 0.031 0.037 -0.045 -58.4 -28.0 122.8 4.2
C9 -1.425 -0.498 -2.583 -0.018 0.068 0.082 -29.0 -73.8 0.0 2.2
C10 -1.790 0.364 -3.641 -0.054 -0.066 0.040 -10.3 190.1 -162.2 9.2
N11 -1.888 1.304 -4.496 0.088 0.065 -0.024 10.2 -155.3 136.4 6.2
H12 1.832 0.236 2.937 -0.041 0.078 0.023 8.9 -117.6 105.1 3.6
H13 2.785 0.952 1.659 0.028 -0.060 0.011 -61.7 -1.5 36.8 0.6
H14 1.602 1.863 2.729 -0.023 -0.030 0.052 -5.0 12.9 5.3 0.0
H15 0.595 1.433 0.481 -0.040 -0.012 0.034 3.8 24.7 -20.8 0.6
H16 -1.480 0.386 1.169 0.030 -0.043 -0.069 -42.1 -14.3 -18.4 -0.3
H17 -0.829 1.438 2.422 0.027 -0.075 -0.041 -20.1 18.2 -0.6 0.9
H18 -0.606 -0.117 2.644 0.064 0.116 0.003 -5.3 -75.9 52.9 4.5
H19 1.837 -0.351 -0.142 -0.049 0.177 -0.023 -18.2 -22.2 34.7 1.9
H20 0.579 -2.395 1.026 0.085 0.017 -0.042 -38.0 -50.0 -22.7 1.6
H21 0.402 0.328 -2.159 -0.078 -0.016 -0.065 77.2 38.8 -45.3 1.8
H22 -0.950 0.842 -1.151 -0.066 -0.047 0.002 19.3 12.7 3.4 0.9
H23 -2.380 -0.894 -2.136 -0.056 0.006 0.046 27.0 8.8 1.6 0.7
H24 -0.919 -1.351 -3.009 0.052 0.087 0.140 -8.5 -16.8 -12.6 1.8

Sum of the work: 85.1 kcal/mol. Energy above the relaxed shape: 88.3 kcal/mol